Bond dissociation enthalpies (calculated, isolated molecules, 298.15 K, machine-learned potential, ±0.019 eV)

chloromethylcyclobutane (ClCC1CCC1):

bond  radicals formed                     bond dissociation enthalpy (eV)
C-H   ClCC1[CH]CC1 + hydrogen atom ([H])  4.348
C-H   ClCC1C[CH]C1 + hydrogen atom ([H])  4.334
C-H   ClC[C]1CCC1 + hydrogen atom ([H])   4.203
C-H   Cl[CH]C1CCC1 + hydrogen atom ([H])  4.181
C-C   [CH2]Cl + [CH]1CCC1                 3.901
C-Cl  chlorine atom ([Cl]) + [CH2]C1CCC1  3.661

difluoromethylcyclobutane (FC(F)C1CCC1):

bond  radicals formed                       bond dissociation enthalpy (eV)
C-F   fluorine atom ([F]) + F[CH]C1CCC1     5.207
C-H   FC(F)[C]1CCC1 + hydrogen atom ([H])   4.363
C-H   F[C](F)C1CCC1 + hydrogen atom ([H])   4.355
C-H   FC(F)C1[CH]CC1 + hydrogen atom ([H])  4.352
C-H   FC(F)C1C[CH]C1 + hydrogen atom ([H])  4.330
C-C   F[CH]F + [CH]1CCC1                    4.189

fluorocyclobutane (FC1CCC1):

bond  radicals formed                   bond dissociation enthalpy (eV)
C-F   fluorine atom ([F]) + [CH]1CCC1   5.062
C-H   FC1[CH]CC1 + hydrogen atom ([H])  4.398
C-H   FC1C[CH]C1 + hydrogen atom ([H])  4.372
C-H   F[C]1CCC1 + hydrogen atom ([H])   4.326

FCC1CCC1C1CC1:

bond  radicals formed                         bond dissociation enthalpy (eV)
C-F   fluorine atom ([F]) + [CH2]C1CCC1C1CC1  4.867
C-H   FCC1CCC1C1[CH]C1 + hydrogen atom ([H])  4.716
C-H   FCC1CCC1[C]1CC1 + hydrogen atom ([H])   4.597
C-H   FCC1[CH]CC1C1CC1 + hydrogen atom ([H])  4.380
C-H   FCC1C[CH]C1C1CC1 + hydrogen atom ([H])  4.371
C-C   FCC1[CH]CC1 + [CH]1CC1                  4.362
C-H   FC[C]1CCC1C1CC1 + hydrogen atom ([H])   4.324
C-H   F[CH]C1CCC1C1CC1 + hydrogen atom ([H])  4.262
C-H   FCC1CC[C]1C1CC1 + hydrogen atom ([H])   4.217
C-C   [CH2]F + [CH]1CCC1C1CC1                 4.074